Enthalpies of isomers (calculated, isolated molecules, 298.15 K, from a machine-learned potential, ±0.3 kcal/mol)

C9H7F3N2O2:

isomer: ΔH relative to the lowest isomer listed (kcal/mol)
CC(=O)/C=C\c1cnc(O)nc1C(F)(F)F: 3.3
CC(=O)/C=C/c1cnc(O)nc1C(F)(F)F: 0.0

C13H27N3O2S2:

CS(=O)(=O)[C@@H]1C[C@H](N)N[C@@H](CCC[C@H]2CCCSC2)N1: 5.3
CS(=O)(=O)[C@@H]1C[C@@H](N)N[C@@H](CCC[C@@H]2CCCSC2)N1: 4.8
CS(=O)(=O)[C@@H]1C[C@@H](N)N[C@H](CCC[C@H]2CCCSC2)N1: 2.1
CS(=O)(=O)[C@@H]1C[C@@H](N)N[C@@H](CCC[C@H]2CCCSC2)N1: 0.0